## Interaction energies, calculated (isolated molecules, molecules kept rigid in the shapes that they have in contact, zero with the same shapes far apart, ±0.4 kJ/mol)

### CO[C@@H](C)CO and methylamine (CN), H···N

distance (Å): interaction energy (kJ/mol)
- 1.47: -15.1
- 1.67: -37.9
- 1.87: -42.8
- 2.07: -40.1
- 2.27: -34.5
- 2.57: -25.4
- 2.87: -17.7
- 3.37: -9.2
- 3.87: -4.6
- 4.87: -1.1
- 5.87: -0.2
- 7.87: 0.0

### CC(=O)CF and furan (c1ccoc1), O···C

- 2.86: -7.1
- 3.06: -13.6
- 3.26: -15.0
- 3.46: -14.2
- 3.66: -12.5
- 3.96: -9.8
- 4.26: -7.3
- 4.76: -4.5
- 5.26: -2.8
- 6.26: -1.2
- 7.26: -0.6
- 9.26: -0.2

### C[S@@](=O)[C@@H](O)S and phenol (Oc1ccccc1), O···H

- 1.40: -27.2
- 1.60: -54.6
- 1.80: -60.6
- 2.00: -57.3
- 2.20: -50.5
- 2.50: -39.2
- 2.80: -29.3
- 3.30: -17.6
- 3.80: -10.7
- 4.80: -4.4
- 5.80: -2.1
- 7.80: -0.7

### CCOC=O and acetylene (C#C), O···C

- 2.84: -6.9
- 3.04: -14.5
- 3.24: -16.2
- 3.44: -15.2
- 3.64: -13.4
- 3.94: -10.3
- 4.24: -7.8
- 4.74: -4.8
- 5.24: -3.0
- 6.24: -1.3
- 7.24: -0.6
- 9.24: -0.2